# Bond strengths of OCCCC(Br)CO, calculated (gas phase, 298.15 K, machine-learned potential, ±0.5 kcal/mol)

{"bond": "C-O", "radicals_formed": "[OH] (hydroxyl radical) + [CH2]CCC(Br)CO", "bond_dissociation_enthalpy_kcal_per_mol": 94.7}
{"bond": "C-C", "radicals_formed": "[CH2]O + [CH2]CC(Br)CO", "bond_dissociation_enthalpy_kcal_per_mol": 87.4}
{"bond": "C-C", "radicals_formed": "[CH2]CO + [CH2]C(Br)CO", "bond_dissociation_enthalpy_kcal_per_mol": 88.0}
{"bond": "C-C", "radicals_formed": "[CH2]CCO + OC[CH]Br", "bond_dissociation_enthalpy_kcal_per_mol": 91.7}
{"bond": "C-Br", "radicals_formed": "OC[CH]CCCO + [Br] (bromine atom)", "bond_dissociation_enthalpy_kcal_per_mol": 71.9}
{"bond": "C-C", "radicals_formed": "OCCC[CH]Br + [CH2]O", "bond_dissociation_enthalpy_kcal_per_mol": 87.5}
{"bond": "C-O", "radicals_formed": "[CH2]C(Br)CCCO + [OH] (hydroxyl radical)", "bond_dissociation_enthalpy_kcal_per_mol": 93.5}
{"bond": "O-H", "radicals_formed": "[O]CCCC(Br)CO + [H] (hydrogen atom)", "bond_dissociation_enthalpy_kcal_per_mol": 105.5}
{"bond": "C-H", "radicals_formed": "O[CH]CCC(Br)CO + [H] (hydrogen atom)", "bond_dissociation_enthalpy_kcal_per_mol": 95.2}
{"bond": "C-H", "radicals_formed": "OC[CH]CC(Br)CO + [H] (hydrogen atom)", "bond_dissociation_enthalpy_kcal_per_mol": 98.7}
{"bond": "C-H", "radicals_formed": "OCC[CH]C(Br)CO + [H] (hydrogen atom)", "bond_dissociation_enthalpy_kcal_per_mol": 95.7}
{"bond": "C-H", "radicals_formed": "OCCC[C](Br)CO + [H] (hydrogen atom)", "bond_dissociation_enthalpy_kcal_per_mol": 97.9}
{"bond": "C-H", "radicals_formed": "O[CH]C(Br)CCCO + [H] (hydrogen atom)", "bond_dissociation_enthalpy_kcal_per_mol": 93.8}
{"bond": "O-H", "radicals_formed": "[O]CC(Br)CCCO + [H] (hydrogen atom)", "bond_dissociation_enthalpy_kcal_per_mol": 106.8}